Computed reaction enthalpies from bond strengths (gas phase, 298.15 K, bond dissociation enthalpies in kcal/mol, ±0.5 kcal/mol):

C=CCN=CCC#N + N → N#CCC=NCN + C=C: ΔH 8.4 kcal/mol
  broken: C-C in C=CCN=CCC#N 88.6, N-H in N 107.2
  formed: C-N in N#CCC=NCN 76.9, C-H in C=C 110.5

Cc1ccc([N+](=O)[O-])s1 + F → CF + O=[N+]([O-])c1cccs1: ΔH 17.3 kcal/mol
  broken: C-C in Cc1ccc([N+](=O)[O-])s1 109.0, F-H in F 136.3
  formed: C-F in CF 110.3, C-H in O=[N+]([O-])c1cccs1 117.7